# Reaction thermochemistry, calculated (gas phase, 298.15 K, machine-learned potential, ±0.5 kcal/mol)

{"reaction": "O=C(CO)OO + chlorine (ClCl) = O=C(OO)C(O)Cl + hydrogen chloride (Cl)", "delta_h_kcal_per_mol": -28.9}
{"reaction": "O=C(CO)OO + methane (C) = ethanol (CCO) + performic acid (O=COO)", "delta_h_kcal_per_mol": 8.2}
{"reaction": "O=C(CO)OO = O=CC(=O)OO + hydrogen ([H][H])", "delta_h_kcal_per_mol": 26.5}
{"reaction": "O=C(CO)OO + hydrogen ([H][H]) = O=C(O)CO + water (O)", "delta_h_kcal_per_mol": -80.2}
{"reaction": "O=C(CO)OO + dimethyl sulfide (CSC) = O=C(O)CO + dimethyl sulfoxide (CS(C)=O)", "delta_h_kcal_per_mol": -49.7}
{"reaction": "O=C(CO)OO + methane (C) = peracetic acid (CC(=O)OO) + methanol (CO)", "delta_h_kcal_per_mol": 2.7}
{"reaction": "O=C(CS)OO + chlorine (ClCl) = O=C(OO)C(S)Cl + hydrogen chloride (Cl)", "delta_h_kcal_per_mol": -23.6}
{"reaction": "O=C(CS)OO + hydrogen ([H][H]) = O=C(O)CS + water (O)", "delta_h_kcal_per_mol": -78.4}
{"reaction": "O=C(CS)OO + dimethyl sulfide (CSC) = O=C(O)CS + dimethyl sulfoxide (CS(C)=O)", "delta_h_kcal_per_mol": -47.9}
{"reaction": "O=C(CS)OO + methane (C) = CCS + performic acid (O=COO)", "delta_h_kcal_per_mol": 7.6}
{"reaction": "O=C(CS)OO + methane (C) = peracetic acid (CC(=O)OO) + methanethiol (CS)", "delta_h_kcal_per_mol": 0.0}